# Calculated reaction enthalpies from bond strengths (gas phase, 298.15 K, bond dissociation enthalpies in kcal/mol, ±0.5 kcal/mol)

C=CC1CCC(=O)C(CO)C1 + BrBr (bromine) → O=C1CCC(Br)CC1CO + C=CBr; broken C-C in C=CC1CCC(=O)C(CO)C1 100.0, Br-Br in BrBr (bromine) 46.0; formed C-Br in O=C1CCC(Br)CC1CO 72.0, C-Br in C=CBr 79.8; ΔH 146.0 - 151.8 = -5.8 kcal/mol

COC(=O)c1ccc(C(C)=O)s1 + [H][H] (hydrogen) → CO (methanol) + CC(=O)c1ccc(C=O)s1; broken O-C in COC(=O)c1ccc(C(C)=O)s1 100.2, H-H in [H][H] (hydrogen) 104.1; formed O-H in CO (methanol) 104.7, C-H in CC(=O)c1ccc(C=O)s1 90.5; ΔH 204.3 - 195.2 = 9.1 kcal/mol

CSCCCCC=[N+]=[N-] + Br (hydrogen bromide) → CSCCCBr + CC=[N+]=[N-]; broken C-C in CSCCCCC=[N+]=[N-] 71.3, Br-H in Br (hydrogen bromide) 87.2; formed C-Br in CSCCCBr 71.8, C-H in CC=[N+]=[N-] 83.2; ΔH 158.5 - 155.0 = 3.5 kcal/mol